## Enthalpies of isomers of C10H16O3, computed (isolated molecules, 298.15 K, ±1 kJ/mol)

| isomer | relative enthalpy (kJ/mol) |
| --- | --- |
| C=C[C@H](CC)OC/C=C/C(=O)OC | 0 |
| C=C[C@H](CC)OC/C=C\C(=O)OC | 4 |